# Conformers (computed, isolated molecules, atoms numbered as in the SMILES, hydrogens last, from a machine-learned potential, ±0.4 kJ/mol)

## C=CCCSCC

conformer: shape, ΔE (kJ/mol)
- 1: C1-C2-C3-C4 -116°; C2-C3-C4-S5 -175°; C3-C4-S5-C6 -63°; C4-S5-C6-C7 -62°, 0.0
- 2: C1-C2-C3-C4 -117°; C2-C3-C4-S5 177°; C3-C4-S5-C6 64°; C4-S5-C6-C7 63°, 0.7
- 3: C1-C2-C3-C4 117°; C2-C3-C4-S5 -179°; C3-C4-S5-C6 -71°; C4-S5-C6-C7 -175°, 1.4
- 4: C1-C2-C3-C4 -119°; C2-C3-C4-S5 -62°; C3-C4-S5-C6 -62°; C4-S5-C6-C7 -60°, 1.5
- 5: C1-C2-C3-C4 -116°; C2-C3-C4-S5 -179°; C3-C4-S5-C6 -172°; C4-S5-C6-C7 -70°, 1.7

## C=CCCSCCOC

- 1: C1-C2-C3-C4 -116°; C2-C3-C4-S5 -177°; C3-C4-S5-C6 -66°; C4-S5-C6-C7 -70°; S5-C6-C7-O8 -178°, 0.0
- 2: C1-C2-C3-C4 -116°; C2-C3-C4-S5 -180°; C3-C4-S5-C6 75°; C4-S5-C6-C7 79°; S5-C6-C7-O8 -179°, 0.2
- 3: C1-C2-C3-C4 -116°; C2-C3-C4-S5 -179°; C3-C4-S5-C6 175°; C4-S5-C6-C7 75°; S5-C6-C7-O8 -179°, 0.9
- 4: C1-C2-C3-C4 0°; C2-C3-C4-S5 180°; C3-C4-S5-C6 -175°; C4-S5-C6-C7 -76°; S5-C6-C7-O8 180°, 2.0
- 5: C1-C2-C3-C4 117°; C2-C3-C4-S5 -180°; C3-C4-S5-C6 -71°; C4-S5-C6-C7 -175°; S5-C6-C7-O8 -180°, 3.1

## C=CCCSCN(C)C

- 1: C1-C2-C3-C4 119°; C2-C3-C4-S5 -178°; C3-C4-S5-C6 -65°; C4-S5-C6-N7 -55°; S5-C6-N7-C8 169°, 0.0
- 2: C1-C2-C3-C4 -115°; C2-C3-C4-S5 -174°; C3-C4-S5-C6 -62°; C4-S5-C6-N7 -56°; S5-C6-N7-C8 168°, 0.1
- 3: C1-C2-C3-C4 -120°; C2-C3-C4-S5 70°; C3-C4-S5-C6 -88°; C4-S5-C6-N7 -60°; S5-C6-N7-C8 167°, 0.9
- 4: C1-C2-C3-C4 122°; C2-C3-C4-S5 65°; C3-C4-S5-C6 79°; C4-S5-C6-N7 99°; S5-C6-N7-C8 -63°, 0.9
- 5: C1-C2-C3-C4 -114°; C2-C3-C4-S5 -179°; C3-C4-S5-C6 92°; C4-S5-C6-N7 -63°; S5-C6-N7-C8 169°, 1.5

## C=CCCSCOC(C)=O

- 1: C1-C2-C3-C4 -131°; C2-C3-C4-S5 52°; C3-C4-S5-C6 57°; C4-S5-C6-O7 89°; S5-C6-O7-C8 -89°, 0.0
- 2: C1-C2-C3-C4 116°; C2-C3-C4-S5 65°; C3-C4-S5-C6 167°; C4-S5-C6-O7 88°; S5-C6-O7-C8 -92°, 3.5
- 3: C1-C2-C3-C4 -116°; C2-C3-C4-S5 -176°; C3-C4-S5-C6 -77°; C4-S5-C6-O7 78°; S5-C6-O7-C8 177°, 3.9
- 4: C1-C2-C3-C4 -118°; C2-C3-C4-S5 -178°; C3-C4-S5-C6 178°; C4-S5-C6-O7 70°; S5-C6-O7-C8 178°, 5.2
- 5: C1-C2-C3-C4 116°; C2-C3-C4-S5 -64°; C3-C4-S5-C6 -71°; C4-S5-C6-O7 82°; S5-C6-O7-C8 175°, 5.6